## Reaction enthalpies from bond strengths (computed, isolated molecules, 298.15 K, bond dissociation enthalpies in kJ/mol, machine-learned potential, ±2 kJ/mol)

NC(=O)C(N)C(=O)NCC1CC1 + Cl → NC(=O)C(N)Cl + O=CNCC1CC1: ΔH 69.6 kJ/mol
  broken: C-C in NC(=O)C(N)C(=O)NCC1CC1 320.1, Cl-H in Cl 431.1
  formed: C-Cl in NC(=O)C(N)Cl 288.2, C-H in O=CNCC1CC1 393.4